# Proton affinities (calculated, isolated molecules, 298.15 K, machine-learned potential, ±0.6 kcal/mol)

## NC(=O)C1CCC(=O)C(CO)C1

ion formed,atom,proton affinity (kcal/mol)
NC(=O)C1CCC(=[OH+])C(CO)C1,O,214.2
NC(=[OH+])C1CCC(=O)C(CO)C1,O,208.1

## CNC1C(C(N)=O)c2cc(C(F)(F)F)cnc2C1C(C)(C)C

ion formed,atom,proton affinity (kcal/mol)
C[NH2+]C1C(C(N)=O)c2cc(C(F)(F)F)cnc2C1C(C)(C)C,N,233.0
CNC1C(C(N)=O)c2cc(C(F)(F)F)c[nH+]c2C1C(C)(C)C,N,223.1

## N#Cc1ccc([SiH2]OCC(F)F)cc1

ion formed,atom,proton affinity (kcal/mol)
[NH+]#Cc1ccc([SiH2]OCC(F)F)cc1,N,196.4
N#Cc1ccc([SiH2][OH+]CC(F)F)cc1,O,185.3

## NC(=O)c1nc(C2CC2)co1

ion formed,atom,proton affinity (kcal/mol)
NC(=O)c1[nH+]c(C2CC2)co1,N,215.2
NC(=[OH+])c1nc(C2CC2)co1,O,209.5

## CC(C[Si](C)(C)C)OC(=O)C[N+](=O)[O-]

ion formed,atom,proton affinity (kcal/mol)
CC(C[Si](C)(C)C)OC(=[OH+])C[N+](=O)[O-],O,200.7

## O=C(O)N1CCC(Cl)CC1=O

ion formed,atom,proton affinity (kcal/mol)
O=C(O)N1CCC(Cl)CC1=[OH+],O,204.5
O=C1CC(Cl)CCN1C(O)=[OH+],O,204.4

## CSc1cc(CSc2cccc3ccccc23)cc2ccccc12

ion formed,atom,proton affinity (kcal/mol)
CSc1cc(C[SH+]c2cccc3ccccc23)cc2ccccc12,S,206.9
C[SH+]c1cc(CSc2cccc3ccccc23)cc2ccccc12,S,206.0

## CC(C)C(CO)OP(=O)(O)O

ion formed,atom,proton affinity (kcal/mol)
CC(C)C(CO)OP(O)(O)=[OH+],O,214.8
CC(C)C(CO)[OH+]P(=O)(O)O,O,185.4